Reaction enthalpies from bond strengths, calculated (isolated molecules, 298.15 K, bond dissociation enthalpies in kJ/mol, ±3 kJ/mol):

CC(=O)OC(CC(C)C)C(C)C + Cl -> CC(C)CC(Cl)C(C)C + CC(=O)O
Broken: C-O in CC(=O)OC(CC(C)C)C(C)C 378.0, Cl-H in Cl 431.1
Formed: C-Cl in CC(C)CC(Cl)C(C)C 358.4, O-H in CC(=O)O 457.3
ΔH = 809.1 - 815.7 = -6.6 kJ/mol

CC(=O)OC(CC(F)(F)F)c1cccs1 + CCl -> CC(=O)OC(C)CC(F)(F)F + Clc1cccs1
Broken: C-C in CC(=O)OC(CC(F)(F)F)c1cccs1 442.0, C-Cl in CCl 349.7
Formed: C-C in CC(=O)OC(C)CC(F)(F)F 374.8, C-Cl in Clc1cccs1 409.4
ΔH = 791.7 - 784.2 = 7.5 kJ/mol

CC(=O)OC(CC1CC1)C(F)(F)F + CCl -> COC(C)=O + FC(F)(F)C(Cl)CC1CC1
Broken: O-C in CC(=O)OC(CC1CC1)C(F)(F)F 370.6, C-Cl in CCl 349.7
Formed: O-C in COC(C)=O 364.8, C-Cl in FC(F)(F)C(Cl)CC1CC1 345.7
ΔH = 720.3 - 710.5 = 9.8 kJ/mol